**Geometry (computed, gas phase, Å, at the energy minimum)**

CCC[Si@@](C)(c1nnno1)[C@@H](/C=N/c1ncc(NO)s1)C(F)F, C11H16F2N6O2SSi:

39
C11H16F2N6O2SSi
H 1.1954 1.5314 -0.2526
H -0.5872 -2.5724 1.6517
C 1.2013 -0.9863 -2.5824
H -4.3029 1.6568 3.4967
C 2.7112 -1.2841 -4.4392
H 0.8946 -1.8581 -0.2799
N 2.6130 -0.1361 3.9399
C 0.9930 -0.0551 2.4779
H 2.8663 -0.6860 -7.3091
C -4.0073 2.3692 2.7267
C 0.0817 -1.2145 -0.6240
C 0.3194 1.9076 0.2749
C -1.7254 1.2951 2.5146
H 0.6107 2.7853 0.8526
H -2.7366 2.4609 0.9964
H -3.5818 3.2408 3.2242
N 2.4502 -1.2638 3.4492
N 1.4302 -1.2816 2.5087
N 2.4117 -1.1819 -2.1440
H 4.3238 -1.5105 -3.0092
H -3.4466 0.8842 1.2801
S 1.0175 -0.9859 -4.3027
C -0.9903 -0.8620 0.3483
F -2.3285 -1.7076 2.0940
O 1.6522 0.7331 3.3214
C -2.9934 1.7429 1.7796
H -0.4110 2.2145 -0.4747
H -4.9041 2.6865 2.1969
H -1.8608 -0.5014 -0.2088
C 3.2739 -1.3451 -3.1981
H -1.9789 0.5479 3.2693
Si -0.4084 0.6195 1.3909
C -1.4114 -2.0697 1.1501
N 3.3076 -1.5464 -5.6789
N 0.0796 -0.7157 -1.8010
H 4.2944 -1.7249 -5.5309
F -2.0282 -2.9709 0.3388
H -1.2883 2.1454 3.0495
O 3.2631 -0.3613 -6.4969

Rotational constants (GHz): 0.320, 0.108, 0.098

CCC[Si@@](C)(c1nnno1)[C@@H](/C=N\c1ncc(NO)s1)C(F)F, C11H16F2N6O2SSi:

39
C11H16F2N6O2SSi
S 0.0861 1.3911 3.8683
H -2.4587 -1.5755 -0.7487
Si -0.0418 -1.2610 -0.9801
H -0.7627 -0.4222 -3.1404
H -1.5813 2.9029 -1.6780
C 0.2755 0.5018 2.3925
N 0.6392 -0.8275 2.5242
H -0.7274 3.1107 0.8259
H 2.7176 -2.7709 -0.2258
H -1.8552 -0.4857 0.5112
C 1.1558 -1.4771 1.5481
N 0.6178 -5.0749 -1.9845
H -2.2244 1.5346 -2.5781
C 0.0188 -0.1080 -2.4402
N -0.6462 3.9971 3.5387
N 0.7351 -4.0221 -1.0893
F 3.8027 -1.2011 0.3378
H 1.6334 0.0670 0.1540
H -1.6035 -2.2295 0.6512
C 2.7222 -1.6882 -0.3316
C -1.6421 -1.3935 -0.0481
O -1.7147 3.8955 4.4942
C -0.4355 2.4355 1.6166
H -1.8399 1.3615 -0.8657
H 1.3783 -2.5223 1.7559
H -1.3218 4.2687 5.2875
H 0.2054 1.9348 -3.0678
C 1.4671 -1.0124 0.1654
H 0.9696 -0.3221 -2.9357
H -0.9808 4.6427 2.8326
C -1.5173 1.8214 -1.7989
C -0.4268 2.7492 2.9447
C -0.1036 1.3967 -2.1704
N -0.0269 1.1637 1.3050
F 2.9188 -1.3936 -1.6504
H 0.5871 1.6931 -1.3784
O -0.2632 -3.3386 -2.9054
N 0.0541 -4.7324 -3.0359
C 0.1894 -3.0092 -1.7003

Rotational constants (GHz): 0.406, 0.123, 0.114

CCC[Si@@](C)(c1nnno1)[C@H](/C=N/c1ncc(NO)s1)C(F)F, C11H16F2N6O2SSi:

39
C11H16F2N6O2SSi
H -1.3102 -2.8995 -0.5918
C -3.2707 -1.0129 -0.3111
N -0.6863 2.7219 0.3853
O 1.0918 -4.6149 -1.0538
C -0.9433 -1.8847 -0.7839
C 1.0954 0.8301 -0.5926
C 1.8290 -0.3891 -1.0446
N -0.8362 5.2457 3.0528
H -1.9091 6.6965 2.5140
H -2.1548 4.2337 0.7038
H -3.8626 -0.2963 0.2563
C -1.7887 -0.8813 0.0111
H -3.4502 -0.8336 -1.3712
F 2.5686 0.8109 -2.9310
F 0.8333 -0.4912 -3.1790
H 0.8983 -1.1518 1.9600
N 2.7059 -3.4549 -1.9575
H -1.6337 -1.0359 1.0818
C 2.0379 -0.3806 -2.5390
N 1.9494 -5.4948 -1.7932
H 2.2767 -2.1975 1.6240
H -1.4677 0.1407 -0.1981
C 0.3938 2.3161 0.9779
H 2.6846 -1.1777 -2.8929
H -1.0666 -1.7146 -1.8565
H -0.9036 4.9236 4.0112
H 0.4187 1.3134 -1.2981
H 0.6734 -2.9077 1.8572
S 0.8184 3.1863 2.4206
H 2.8071 -0.4193 -0.5578
H -3.6323 -2.0145 -0.0765
O -2.1166 5.7900 2.7543
Si 0.8698 -1.8904 -0.3744
N 1.2134 1.2493 0.6108
C 1.6349 -3.4113 -1.2177
N 2.8477 -4.7954 -2.2869
C 1.2117 -2.0564 1.4392
C -0.5796 4.1681 2.1849
C -1.2477 3.7798 1.0622

Rotational constants (GHz): 0.438, 0.100, 0.095